Conformers, calculated (gas phase, atoms numbered as in the SMILES, hydrogens last, ±0.004 eV)

**C=C[C@@H]1CO[C@H](Cl)C1**

conformer,shape,energy above the lowest (eV)
1,C1-C2-C3-C4 -117°,0.000
2,C1-C2-C3-C4 123°,0.080
3,C1-C2-C3-C4 -7°,0.085
4,C1-C2-C3-C4 4°,0.153

**CN(C)c1cc(NC(=O)N[C@@H]2C[C@@H]3[C@H]2C[C@@H]3O)nc([Si](C)(C)C)c1**

conformer,shape,energy above the lowest (eV)
1,C1-N2-C4-C5 -10°; C5-C6-N7-C8 179°; C6-N7-C8-O9 -178°; N7-C8-N10-C11 -178°; C8-N10-C11-C12 175°; hydrogen bond N10-H···N18 1.88 Å,0.000
2,C1-N2-C4-C5 167°; C5-C6-N7-C8 -173°; C6-N7-C8-O9 174°; N7-C8-N10-C11 176°; C8-N10-C11-C12 54°; hydrogen bond N10-H···N18 1.88 Å,0.062
3,C1-N2-C4-C5 11°; C5-C6-N7-C8 -179°; C6-N7-C8-O9 178°; N7-C8-N10-C11 179°; C8-N10-C11-C12 53°; hydrogen bond N10-H···N18 1.88 Å,0.073
4,C1-N2-C4-C5 -166°; C5-C6-N7-C8 -4°; C6-N7-C8-O9 1°; N7-C8-N10-C11 -171°; C8-N10-C11-C12 172°,0.164

**CC(C)OB(O)[C@@]1(N)CC[C@@H](S(C)(=O)=O)C1**

conformer,shape,energy above the lowest (eV)
1,C1-C2-O4-B5 153°; C2-O4-B5-O6 -1°; O4-B5-O6-H24 -179°; O4-B5-C7-N8 -3°; B5-C7-N8-H25 -62°; hydrogen bond O6-H···O14 1.91 Å,0.000
2,C1-C2-O4-B5 155°; C2-O4-B5-O6 -1°; O4-B5-O6-H24 -175°; O4-B5-C7-N8 -13°; B5-C7-N8-H25 35°; hydrogen bond O6-H···O15 1.87 Å,0.019
3,C1-C2-O4-B5 81°; C2-O4-B5-O6 2°; O4-B5-O6-H24 -2°; O4-B5-C7-N8 -24°; B5-C7-N8-H25 -66°,0.234
4,C1-C2-O4-B5 -85°; C2-O4-B5-O6 0°; O4-B5-O6-H24 -2°; O4-B5-C7-N8 -32°; B5-C7-N8-H25 51°,0.242
5,C1-C2-O4-B5 -84°; C2-O4-B5-O6 -1°; O4-B5-O6-H24 0°; O4-B5-C7-N8 -8°; B5-C7-N8-H25 -63°,0.264

**COCC(=O)/C=C/c1ccc(C)cc1**

conformer,shape,energy above the lowest (eV)
1,C1-O2-C3-C4 -73°; O2-C3-C4-O5 155°; C3-C4-C6-C7 177°; C6-C7-C8-C9 -3°,0.000
2,C1-O2-C3-C4 -180°; O2-C3-C4-O5 -178°; C3-C4-C6-C7 -180°; C6-C7-C8-C9 1°,0.003
3,C1-O2-C3-C4 -66°; O2-C3-C4-O5 134°; C3-C4-C6-C7 -4°; C6-C7-C8-C9 3°,0.023
4,C1-O2-C3-C4 -74°; O2-C3-C4-O5 1°; C3-C4-C6-C7 179°; C6-C7-C8-C9 -1°,0.042
5,C1-O2-C3-C4 75°; O2-C3-C4-O5 -2°; C3-C4-C6-C7 -1°; C6-C7-C8-C9 174°,0.062

**COCC(=O)/C=C\c1ccc(C)cc1**

conformer,shape,energy above the lowest (eV)
1,C1-O2-C3-C4 -72°; O2-C3-C4-O5 151°; C3-C4-C6-C7 174°; C6-C7-C8-C9 -175°,0.000
2,C1-O2-C3-C4 72°; O2-C3-C4-O5 -152°; C3-C4-C6-C7 179°; C6-C7-C8-C9 -177°,0.002
3,C1-O2-C3-C4 -164°; O2-C3-C4-O5 -153°; C3-C4-C6-C7 40°; C6-C7-C8-C9 45°,0.008
4,C1-O2-C3-C4 -164°; O2-C3-C4-O5 -153°; C3-C4-C6-C7 40°; C6-C7-C8-C9 46°,0.008
5,C1-O2-C3-C4 -179°; O2-C3-C4-O5 179°; C3-C4-C6-C7 178°; C6-C7-C8-C9 180°,0.013

**CSC/N=C/CC(=O)O**

conformer,shape,energy above the lowest (eV)
1,C1-S2-C3-N4 68°; S2-C3-N4-C5 110°; N4-C5-C6-C7 -7°; C5-C6-C7-O8 -173°; C6-C7-O9-H18 -4°; hydrogen bond O9-H···N4 1.73 Å,0.000
2,C1-S2-C3-N4 -66°; S2-C3-N4-C5 -115°; N4-C5-C6-C7 130°; C5-C6-C7-O8 3°; C6-C7-O9-H18 180°,0.033
3,C1-S2-C3-N4 -65°; S2-C3-N4-C5 -114°; N4-C5-C6-C7 121°; C5-C6-C7-O8 -135°; C6-C7-O9-H18 179°,0.068
4,C1-S2-C3-N4 66°; S2-C3-N4-C5 114°; N4-C5-C6-C7 119°; C5-C6-C7-O8 -136°; C6-C7-O9-H18 179°,0.072